Computed vibrations (gas phase, harmonic)

Nc1ccc([C@@H]2COC(=O)[C@@H]2Cl)cc1, C10H10ClNO2:

Vibrational wavenumbers, cm⁻¹: 11, 54, 87, 130, 160, 195, 234, 275, 284, 325, 334, 410, 416, 498, 515, 582, 595, 618, 650, 680, 694, 734, 788, 817, 827, 846, 867, 902, 948, 964, 968, 1034, 1047, 1071, 1086, 1122, 1151, 1193, 1206, 1231, 1235, 1243, 1281, 1311, 1314, 1341, 1353, 1362, 1413, 1470, 1527, 1566, 1633, 1659, 1679, 1859, 3008, 3071, 3147, 3159, 3167, 3173, 3184, 3191, 3571, 3674
Zero-point energy: 117.4 kcal/mol
Entropy at 298.15 K (vibrations below 60 cm^-1 counted as 60): 458.9 J/(mol K)
Rotational constants (GHz): 1.589, 0.328, 0.304

Nc1ccc([C@@H]2COC(=O)[C@H]2Cl)cc1, C10H10ClNO2:

Vibrational wavenumbers, cm⁻¹: 32, 60, 64, 147, 162, 203, 230, 243, 289, 308, 381, 407, 416, 486, 532, 542, 609, 648, 666, 683, 738, 749, 780, 830, 837, 850, 862, 889, 956, 965, 978, 1014, 1033, 1050, 1088, 1104, 1150, 1193, 1208, 1216, 1225, 1239, 1253, 1305, 1313, 1324, 1359, 1376, 1402, 1475, 1524, 1561, 1631, 1658, 1676, 1857, 3078, 3103, 3147, 3163, 3167, 3173, 3184, 3189, 3572, 3676
Zero-point energy: 117.5 kcal/mol
Entropy at 298.15 K (vibrations below 60 cm^-1 counted as 60): 460.7 J/(mol K)
Rotational constants (GHz): 1.326, 0.341, 0.310

CC(=O)OC[C@@H](C#N)B(O)O, C5H8BNO4:

Vibrational wavenumbers, cm⁻¹: 39, 41, 53, 85, 90, 124, 167, 200, 302, 311, 361, 429, 469, 496, 567, 571, 606, 615, 650, 669, 811, 860, 901, 1006, 1024, 1049, 1066, 1075, 1090, 1108, 1205, 1270, 1291, 1351, 1374, 1406, 1426, 1462, 1480, 1487, 1495, 1800, 2284, 3054, 3068, 3097, 3143, 3160, 3185, 3834, 3853
Zero-point energy: 89.4 kcal/mol
Entropy at 298.15 K (vibrations below 60 cm^-1 counted as 60): 460.7 J/(mol K)
Rotational constants (GHz): 1.844, 0.657, 0.530